Distorted molecules, calculated positions (Å) and forces (kcal/mol/Å, ±0.2). Atoms in the order of the SMILES, hydrogens last

OB(O)/C=C/CC1CCC1

Energy above the relaxed shape: 33.9 kcal/mol

atom x y z Fx Fy Fz
O1 -4.129 0.863 -1.196 -52.7 26.9 -9.9
B2 -2.852 0.907 -1.584 28.8 -32.9 16.6
O3 -2.599 1.676 -2.645 90.5 28.0 -62.6
C4 -1.820 -0.023 -0.818 9.5 22.6 -41.4
C5 -0.524 -0.194 -1.145 -71.4 49.7 -18.3
C6 0.420 -0.948 -0.450 49.8 -90.6 49.2
C7 1.523 -0.159 0.238 49.7 41.7 -65.8
C8 2.502 -0.938 1.109 -61.0 -42.0 18.3
C9 1.591 -0.432 2.313 17.7 -90.7 44.4
C10 1.163 0.656 1.449 -134.8 22.7 -30.1
H11 -4.681 1.479 -1.764 23.2 -28.0 25.4
H12 -1.614 1.696 -3.021 -79.7 -4.9 36.1
H13 -2.204 -0.650 -0.090 -17.2 -23.0 39.4
H14 -0.204 0.398 -1.955 18.9 15.7 -23.5
H15 -0.112 -1.574 0.318 10.0 9.8 -11.2
H16 0.933 -1.703 -1.122 -9.7 17.7 12.6
H17 2.046 0.429 -0.588 -13.8 -12.2 19.2
H18 3.468 -0.579 1.191 41.4 22.9 -3.5
H19 2.528 -2.010 0.897 1.7 0.6 5.7
H20 2.099 -0.224 3.241 5.8 6.9 6.0
H21 0.830 -1.288 2.613 24.4 46.8 -21.4
H22 1.557 1.631 1.537 24.9 16.7 5.1
H23 -0.002 0.851 1.417 44.0 -4.2 9.7

O=CNC(=S)NCCl

Energy above the relaxed shape: 8.3 kcal/mol

atom x y z Fx Fy Fz
O1 -1.579 1.628 -0.710 4.4 4.1 -4.6
C2 -2.084 0.854 0.076 130.7 -11.1 -32.0
N3 -1.440 -0.174 0.709 4.0 -0.8 -0.5
C4 -0.104 -0.573 0.600 -0.4 -0.1 0.4
S5 0.413 -1.883 1.453 0.2 -0.4 0.1
N6 0.641 0.198 -0.211 0.3 -0.1 -0.2
C7 1.994 -0.106 -0.515 -0.4 -0.2 0.8
Cl8 2.146 -1.222 -1.915 -0.1 -0.2 -0.3
H9 -3.014 0.903 0.328 -138.6 8.5 36.4
H10 -1.976 -0.755 1.334 0.2 -0.2 0.1
H11 0.154 0.926 -0.723 -0.4 0.1 0.0
H12 2.516 0.802 -0.789 0.1 0.3 -0.2
H13 2.458 -0.603 0.328 0.0 0.0 -0.1

[SiH3]c1cc(-c2ccc(Cl)cc2)n[nH]1

Energy above the relaxed shape: 8.6 kcal/mol

atom x y z Fx Fy Fz
Si1 -2.716 -1.284 -3.148 -26.1 5.6 3.1
C2 -1.582 -0.449 -1.957 -4.0 9.2 -33.6
C3 -0.938 -0.884 -0.842 12.2 48.2 3.3
C4 -0.186 0.253 -0.403 18.7 -27.0 28.6
C5 0.723 0.328 0.783 -32.4 0.3 -25.4
C6 1.405 1.494 1.049 -12.7 27.8 -30.0
C7 2.161 1.595 2.171 60.4 41.6 35.6
C8 2.317 0.523 3.045 -27.4 -12.3 -25.9
Cl9 3.311 0.657 4.414 8.8 0.0 12.1
C10 1.606 -0.667 2.770 35.2 7.7 51.9
C11 0.810 -0.727 1.675 -25.1 -41.1 -26.0
N12 -0.329 1.278 -1.212 0.0 5.4 -12.3
N13 -1.152 0.833 -2.173 -2.7 5.2 5.5
H14 -3.999 -1.638 -2.439 11.9 0.5 -6.5
H15 -3.074 -0.317 -4.226 4.4 -3.0 4.5
H16 -2.121 -2.473 -3.736 3.8 -6.7 -2.3
H17 -1.047 -1.811 -0.397 -1.5 -34.1 17.6
H18 1.304 2.364 0.368 2.2 -18.8 11.7
H19 2.791 2.536 2.363 -27.9 -34.0 -5.6
H20 1.725 -1.489 3.498 -5.7 9.2 -15.6
H21 0.264 -1.680 1.462 11.2 23.7 5.5
H22 -1.380 1.473 -2.920 -3.2 -7.4 3.5

C#CC(=O)C(=O)SC

Energy above the relaxed shape: 52.9 kcal/mol

atom x y z Fx Fy Fz
C1 3.185 1.528 -0.555 54.2 0.8 -28.6
C2 2.114 1.440 0.015 8.9 11.1 2.3
C3 0.794 1.235 0.552 -27.4 62.4 55.9
O4 0.182 1.935 1.441 62.5 -58.8 -79.2
C5 0.093 0.015 -0.055 -180.1 292.5 293.5
O6 0.432 -0.759 -0.683 154.7 -303.0 -271.8
S7 -1.536 -0.035 0.833 10.6 32.9 4.4
C8 -2.154 -1.398 -0.011 7.1 -90.3 -13.6
H9 4.230 1.589 -1.106 -69.5 -3.1 37.1
H10 -2.256 -1.310 -1.139 5.6 -4.7 35.7
H11 -3.076 -1.698 0.453 -24.5 15.8 -4.0
H12 -1.631 -2.400 0.341 -2.1 44.5 -31.7

O=C(OC[SiH3])OCc1ccc(F)cc1

Energy above the relaxed shape: 12.4 kcal/mol

atom x y z Fx Fy Fz
O1 1.709 -0.843 -0.081 178.9 70.9 -100.4
C2 0.798 -1.206 0.431 -229.9 -91.7 129.6
O3 0.600 -1.463 1.786 20.5 10.5 -27.2
C4 1.800 -1.209 2.542 -3.0 -1.3 2.1
Si5 1.399 -1.509 4.356 0.9 0.5 -0.9
O6 -0.445 -1.536 -0.097 34.2 12.2 -4.7
C7 -0.507 -1.264 -1.514 -3.8 -1.5 3.6
C8 -0.826 0.175 -1.786 -0.5 -0.8 -0.7
C9 -2.147 0.618 -1.723 0.0 -0.3 -0.1
C10 -2.463 1.950 -1.952 -0.4 0.0 0.1
C11 -1.433 2.827 -2.246 0.6 0.5 -0.4
F12 -1.731 4.116 -2.472 0.2 0.0 -0.1
C13 -0.112 2.424 -2.319 -1.2 0.0 0.6
C14 0.185 1.087 -2.082 0.1 0.3 -0.1
H15 2.597 -1.865 2.190 1.4 -0.8 1.1
H16 2.130 -0.185 2.368 0.8 1.1 1.4
H17 0.926 -2.890 4.549 0.1 -0.1 -0.1
H18 0.369 -0.557 4.805 -0.1 0.0 0.0
H19 2.643 -1.295 5.122 0.0 0.0 0.6
H20 -1.300 -1.915 -1.870 0.4 0.0 -1.7
H21 0.439 -1.551 -1.969 -0.2 -0.4 -2.0
H22 -2.936 -0.085 -1.494 0.3 0.2 0.0
H23 -3.480 2.311 -1.912 0.3 0.1 0.1
H24 0.655 3.145 -2.553 0.6 0.5 -0.1
H25 1.211 0.749 -2.115 -0.1 0.3 -0.7

CC(=O)CC[C@H]([SiH3])CO

Energy above the relaxed shape: 68.1 kcal/mol

atom x y z Fx Fy Fz
C1 0.682 2.025 -2.533 70.1 19.5 9.7
C2 0.648 0.814 -1.699 28.3 0.8 21.0
O3 0.353 -0.236 -2.243 -0.8 -3.3 26.6
C4 1.258 1.015 -0.216 -177.1 -53.9 -18.9
C5 0.941 -0.293 0.626 -64.1 139.1 20.6
C6 -0.377 -0.343 1.357 -77.7 -62.5 -47.3
Si7 -0.591 -1.973 2.450 67.8 69.8 -7.0
C8 -1.638 -0.535 0.176 3.7 141.6 173.5
O9 -1.548 -1.550 -0.541 32.3 -146.3 -120.5
H10 0.114 2.879 -2.286 -24.7 13.1 11.4
H11 0.592 1.730 -3.539 -8.7 -1.4 -28.4
H12 1.758 2.409 -2.380 -30.0 -10.2 -9.2
H13 0.630 1.876 0.165 28.3 -15.2 -2.3
H14 2.238 1.128 -0.214 99.9 25.7 -8.5
H15 1.097 -1.087 0.094 24.0 -106.4 -69.7
H16 1.547 -0.212 1.409 80.1 -5.4 67.1
H17 -0.653 0.544 1.912 5.1 6.3 5.0
H18 0.101 -3.071 1.803 -1.6 -12.0 -3.1
H19 -1.921 -2.128 2.807 -42.5 -11.9 9.0
H20 0.220 -1.522 3.653 -8.6 -15.8 -3.5
H21 -2.618 -0.463 0.801 31.6 -11.7 -27.0
H22 -1.534 0.414 -0.272 -6.0 29.4 -30.3
H23 -0.813 -1.533 -1.230 -29.4 10.7 31.5

OCOCc1ccc(C(F)(F)F)cc1

Energy above the relaxed shape: 175.6 kcal/mol

atom x y z Fx Fy Fz
O1 2.639 -1.911 1.861 220.0 40.1 18.4
C2 1.470 -2.129 1.678 -258.8 -94.1 -50.1
O3 0.604 -1.276 2.580 -6.0 -96.8 -24.4
C4 0.603 -0.053 2.091 95.8 137.1 66.6
C5 0.041 0.325 0.816 -56.7 -3.7 -68.3
C6 -1.350 -0.055 0.397 72.7 4.0 88.0
C7 -1.902 0.281 -0.744 -47.5 -60.4 33.8
C8 -1.063 0.791 -1.668 -343.6 -22.9 -152.8
C9 -1.732 1.253 -2.966 -39.2 -154.9 -57.4
F10 -1.258 2.206 -3.574 72.2 102.6 -36.5
F11 -1.565 0.126 -3.983 9.8 23.8 41.2
F12 -3.015 1.388 -3.079 -52.5 2.7 41.1
C13 0.034 1.175 -1.684 444.6 142.3 166.4
C14 0.673 1.046 -0.123 87.0 27.3 -112.0
H15 2.906 -2.151 2.721 16.5 -8.1 34.4
H16 1.033 -3.289 1.855 26.1 66.2 0.3
H17 1.282 -1.939 0.582 -13.6 3.9 26.0
H18 1.793 0.315 2.035 -60.1 -12.1 -1.6
H19 0.244 0.671 2.929 2.8 -27.4 -30.0
H20 -1.804 -0.539 1.216 -28.0 -16.9 8.8
H21 -2.871 -0.164 -0.934 -1.3 16.2 -11.5
H22 0.834 1.835 -2.186 -54.2 -34.6 -4.7
H23 1.890 1.481 -0.201 -85.9 -34.4 24.2

FCCC=C=Cc1ccc(F)cc1

Energy above the relaxed shape: 164.7 kcal/mol

atom x y z Fx Fy Fz
F1 1.396 2.856 3.188 3.2 -40.8 -13.3
C2 1.134 1.383 3.130 -105.3 118.7 112.8
C3 -0.461 1.335 2.793 89.0 164.2 32.8
C4 -0.789 1.872 1.477 -1.5 -20.9 -179.1
C5 -1.222 0.969 0.355 64.1 141.4 174.2
C6 -1.756 0.109 -0.410 74.6 -29.2 -27.9
C7 -0.735 -0.699 -1.189 -14.6 29.7 -1.1
C8 0.572 -0.342 -1.333 138.0 -81.7 25.0
C9 1.687 -1.427 -2.006 -391.4 31.8 -21.4
C10 0.892 -2.233 -2.855 70.7 38.1 32.6
F11 1.606 -2.984 -3.622 30.5 -55.1 -51.3
C12 -0.481 -2.295 -3.013 -17.4 -75.8 -27.8
C13 -1.178 -1.677 -2.038 -150.4 20.4 -54.2
H14 1.710 1.011 2.418 63.4 -43.2 -63.6
H15 1.297 1.184 4.256 -0.7 -16.0 -50.9
H16 -0.838 2.123 3.559 3.2 -46.6 -19.0
H17 -0.616 0.391 2.896 -52.6 -132.2 22.0
H18 -0.305 2.940 1.030 -38.1 -68.0 39.9
H19 -2.768 0.043 -0.313 -62.2 -21.1 -17.8
H20 1.214 0.185 -0.603 -28.1 16.8 -11.2
H21 2.568 -1.252 -1.854 220.1 31.5 25.1
H22 -0.976 -3.150 -3.791 36.3 65.4 52.1
H23 -2.392 -1.528 -2.266 69.4 -27.4 21.7